## Acidities (calculated, gas phase, 298.15 K, ±0.5 kcal/mol)

### C#Cc1cccc(OCC(C)(C)C)c1

| ion formed | atom | deprotonation enthalpy (kcal/mol) |
| --- | --- | --- |
| [C-]#Cc1cccc(OCC(C)(C)C)c1 | C | 370.5 |

### [N-]=[N+]=CCS

| ion formed | atom | deprotonation enthalpy (kcal/mol) |
| --- | --- | --- |
| [N-]=[N+]=CC[S-] | S | 347.3 |

### C=CC(OC=N)B(O)O

| ion formed | atom | deprotonation enthalpy (kcal/mol) |
| --- | --- | --- |
| C=CC(OC=N)B([O-])O | O | 355.6 |

### Fc1ccc2c(Br)c[nH]c2c1

| ion formed | atom | deprotonation enthalpy (kcal/mol) |
| --- | --- | --- |
| Fc1ccc2c(Br)c[n-]c2c1 | N | 337.7 |

### CC1CCC(=O)C(C(C)(C)C)C1

| ion formed | atom | deprotonation enthalpy (kcal/mol) |
| --- | --- | --- |
| CC1CCC(=O)[C-](C(C)(C)C)C1 | C | 364.4 |
| CC1C[CH-]C(=O)C(C(C)(C)C)C1 | C | 365.5 |

### COC(=O)CC(O)OC

| ion formed | atom | deprotonation enthalpy (kcal/mol) |
| --- | --- | --- |
| COC(=O)CC([O-])OC | O | 361.2 |
| COC(=O)[CH-]C(O)OC | C | 362.3 |

### CS(=O)(=O)c1ccccc1N

| ion formed | atom | deprotonation enthalpy (kcal/mol) |
| --- | --- | --- |
| CS(=O)(=O)c1ccccc1[NH-] | N | 352.3 |
| [CH2-]S(=O)(=O)c1ccccc1N | C | 363.2 |

### CC(=O)OCC(C#N)CO

| ion formed | atom | deprotonation enthalpy (kcal/mol) |
| --- | --- | --- |
| [CH2-]C(=O)OCC(C#N)CO | C | 352.5 |
| CC(=O)OCC(C#N)C[O-] | O | 358.3 |